**Conformers of c1cnc2c(n1)CCCC2, calculated (gas phase, atoms numbered as in the SMILES, hydrogens last, ±0.4 kJ/mol)**

conformer,shape,ΔE (kJ/mol)
1,differs in other angles,0.00
2,differs in other angles,13.39